Calculated bond strengths of C#Cc1cc(SC)[nH]n1 (gas phase, 298.15 K, from a machine-learned potential, ±0.5 kcal/mol):

bond  radicals formed                             bond dissociation enthalpy (kcal/mol)
C-C   [C]#C + CSc1c[c]n[nH]1                      142.1
C-S   C#Cc1c[c][nH]n1 + C[S]                      92.2
C-S   C#Cc1cc([S])[nH]n1 + methyl radical, [CH3]  62.6
C-H   [C]#Cc1cc(SC)[nH]n1 + hydrogen atom, [H]    130.6
C-H   C#Cc1[c]c(SC)[nH]n1 + hydrogen atom, [H]    121.4
C-H   C#Cc1cc(S[CH2])[nH]n1 + hydrogen atom, [H]  94.9
N-H   C#CC1=N[N]C(SC)=C1 + hydrogen atom, [H]     95.0